## Computed conformers (isolated molecules, atoms numbered as in the SMILES, hydrogens last, machine-learned potential, ±0.1 kcal/mol)

### C#C[C@]1(O)[C@@H](C=C)CCC[C@H]1C(=O)O

conformer: shape, relative energy (kcal/mol)
1: C2-C3-O4-H16 66°; C3-C5-C6-C7 -123°; C10-C11-C12-O13 89°; C11-C12-O14-H28 177°; C2 on C3 equatorial; O4 on C3 axial; C6 on C5 equatorial; C12 on C11 equatorial; hydrogen bond O4-H···O13 1.98 Å, 0.00
2: C2-C3-O4-H16 63°; C3-C5-C6-C7 -123°; C10-C11-C12-O13 -99°; C11-C12-O14-H28 -180°; C2 on C3 equatorial; O4 on C3 axial; C6 on C5 equatorial; C12 on C11 equatorial, 2.23
3: C2-C3-O4-H16 64°; C3-C5-C6-C7 127°; C10-C11-C12-O13 -98°; C11-C12-O14-H28 -180°; C2 on C3 equatorial; O4 on C3 axial; C6 on C5 equatorial; C12 on C11 equatorial, 3.11
4: C2-C3-O4-H16 -42°; C3-C5-C6-C7 -112°; C10-C11-C12-O13 -94°; C11-C12-O14-H28 7°; C2 on C3 equatorial; O4 on C3 axial; C6 on C5 equatorial; C12 on C11 equatorial; hydrogen bond O14-H···O4 1.81 Å, 3.76
5: C2-C3-O4-H16 -66°; C3-C5-C6-C7 111°; C10-C11-C12-O13 27°; C11-C12-O14-H28 -179°; C2 on C3 equatorial; O4 on C3 axial; C6 on C5 equatorial; C12 on C11 equatorial, 4.37

### C#C[C@@]1(O)[C@H](C(=O)O)CCC[C@H]1C=C

1: C2-C3-O4-H16 -77°; C3-C5-C6-O7 -143°; C5-C6-O8-H18 -6°; C11-C12-C13-C14 -131°; C2 on C3 axial; O4 on C3 equatorial; C6 on C5 axial; C13 on C12 equatorial; hydrogen bond O8-H···O4 1.72 Å, 0.00
2: C2-C3-O4-H16 66°; C3-C5-C6-O7 -35°; C5-C6-O8-H18 177°; C11-C12-C13-C14 -12°; C2 on C3 equatorial; O4 on C3 axial; C6 on C5 equatorial; C13 on C12 axial; hydrogen bond O4-H···O7 2.00 Å, 0.08
3: C2-C3-O4-H16 66°; C3-C5-C6-O7 -35°; C5-C6-O8-H18 177°; C11-C12-C13-C14 -117°; C2 on C3 equatorial; O4 on C3 axial; C6 on C5 equatorial; C13 on C12 axial; hydrogen bond O4-H···O7 1.99 Å, 0.43
4: C2-C3-O4-H16 -74°; C3-C5-C6-O7 -58°; C5-C6-O8-H18 178°; C11-C12-C13-C14 -132°; C2 on C3 axial; O4 on C3 equatorial; C6 on C5 axial; C13 on C12 equatorial, 0.57
5: C2-C3-O4-H16 176°; C3-C5-C6-O7 3°; C5-C6-O8-H18 -178°; C11-C12-C13-C14 -4°; C2 on C3 axial; O4 on C3 equatorial; C6 on C5 axial; C13 on C12 equatorial; hydrogen bond O4-H···O7 1.97 Å, 1.29

### [N-]=[N+]=Nc1ccc(C2CC2)cc1

1: N2-N3-C4-C5 0°; C6-C7-C8-C9 145°, 0.00
2: N2-N3-C4-C5 180°; C6-C7-C8-C9 -69°, 0.84
3: N2-N3-C4-C5 -180°; C6-C7-C8-C9 -112°, 0.87

### C[C@H](CN(C)C)OC(=O)C[Si](C)(C)C

1: C1-C2-C3-N4 68°; C2-C3-N4-C5 78°; C1-C2-O7-C8 -152°; C2-O7-C8-O9 -2°; O7-C8-C10-Si11 -96°, 0.00
2: C1-C2-C3-N4 -43°; C2-C3-N4-C5 168°; C1-C2-O7-C8 -83°; C2-O7-C8-O9 -1°; O7-C8-C10-Si11 -92°, 0.52
3: C1-C2-C3-N4 -42°; C2-C3-N4-C5 167°; C1-C2-O7-C8 -153°; C2-O7-C8-O9 -1°; O7-C8-C10-Si11 -96°, 0.82
4: C1-C2-C3-N4 155°; C2-C3-N4-C5 -171°; C1-C2-O7-C8 -81°; C2-O7-C8-O9 -1°; O7-C8-C10-Si11 -87°, 1.01
5: C1-C2-C3-N4 170°; C2-C3-N4-C5 -59°; C1-C2-O7-C8 -86°; C2-O7-C8-O9 -1°; O7-C8-C10-Si11 -97°, 1.43

### O=C(N[C@]1(OC(F)(F)F)CCCO1)N(CO)[C@H]1NC[C@H](S)[C@H]1F

1: O1-C2-N3-C4 23°; C2-N3-C4-O5 63°; N3-C4-O5-C6 81°; C4-O5-C6-F7 77°; O1-C2-N14-C15 6°; hydrogen bond O16-H···O1 2.21 Å; hydrogen bond N18-H···O16 2.24 Å, 0.00
2: O1-C2-N3-C4 9°; C2-N3-C4-O5 63°; N3-C4-O5-C6 81°; C4-O5-C6-F7 78°; O1-C2-N14-C15 178°; hydrogen bond N3-H···O16 2.14 Å, 1.49
3: O1-C2-N3-C4 14°; C2-N3-C4-O5 69°; N3-C4-O5-C6 81°; C4-O5-C6-F7 -45°; O1-C2-N14-C15 -171°; hydrogen bond N3-H···O16 2.25 Å, 1.99
4: O1-C2-N3-C4 -1°; C2-N3-C4-O5 -55°; N3-C4-O5-C6 -74°; C4-O5-C6-F7 38°; O1-C2-N14-C15 -176°; hydrogen bond N3-H···O16 2.13 Å, 3.01
5: O1-C2-N3-C4 -5°; C2-N3-C4-O5 -178°; N3-C4-O5-C6 155°; C4-O5-C6-F7 165°; O1-C2-N14-C15 -175°; hydrogen bond N3-H···O16 2.24 Å, 3.20

### O=C(N[C@]1(OC(F)(F)F)CCCO1)N(CO)[C@H]1NC[C@H](S)[C@@H]1F

1: O1-C2-N3-C4 -10°; C2-N3-C4-O5 -176°; N3-C4-O5-C6 155°; C4-O5-C6-F7 -77°; O1-C2-N14-C15 -163°; hydrogen bond N3-H···O16 2.11 Å, 0.00
2: O1-C2-N3-C4 18°; C2-N3-C4-O5 69°; N3-C4-O5-C6 -179°; C4-O5-C6-F7 -52°; O1-C2-N14-C15 -154°; hydrogen bond N3-H···O16 2.10 Å, 0.99
3: O1-C2-N3-C4 -6°; C2-N3-C4-O5 178°; N3-C4-O5-C6 90°; C4-O5-C6-F7 74°; O1-C2-N14-C15 -178°; hydrogen bond N3-H···O16 2.20 Å, 1.29
4: O1-C2-N3-C4 11°; C2-N3-C4-O5 60°; N3-C4-O5-C6 148°; C4-O5-C6-F7 44°; O1-C2-N14-C15 173°; hydrogen bond N3-H···O16 2.11 Å; hydrogen bond N18-H···O1 2.29 Å, 3.55
5: O1-C2-N3-C4 -5°; C2-N3-C4-O5 -173°; N3-C4-O5-C6 -85°; C4-O5-C6-F7 -79°; O1-C2-N14-C15 179°; hydrogen bond N3-H···O16 2.15 Å, 3.81